## Proton affinities, calculated (gas phase, 298.15 K, ±2 kJ/mol)

### C=CC1CCCSC1

ion formed: atom; proton affinity (kJ/mol)
C=CC1CCC[SH+]C1: S; 855.6

### COC(O)C[SiH3]

C[OH+]C(O)C[SiH3]: O; 815.0

### CC(=O)Oc1cccc(C(=O)CCN)c1

CC(=O)Oc1cccc(C(=O)CC[NH3+])c1: N; 959.3
CC(=[OH+])Oc1cccc(C(=O)CCN)c1: O; 832.2
CC(=O)[OH+]c1cccc(C(=O)CCN)c1: O; 757.2

### CC(C)(C)C(=O)CC(=O)O

CC(C)(C)C(=[OH+])CC(=O)O: O; 869.6
CC(C)(C)C(=O)CC(O)=[OH+]: O; 843.7

### CC(C)(Br)CN

CC(C)(Br)C[NH3+]: N; 912.3

### CS(=O)(=O)c1ccncc1C(=O)O

CS(=O)(=O)c1cc[nH+]cc1C(=O)O: N; 884.2
CS(=O)(=O)c1ccncc1C(O)=[OH+]: O; 840.3

### CC(C)COC=Cc1ccc(N)cc1

CC(C)COC=Cc1ccc([NH3+])cc1: N; 907.0
CC(C)C[OH+]C=Cc1ccc(N)cc1: O; 843.8